Relaxed molecules, calculated positions (pm). Atoms in the order of the SMILES, hydrogens last

**O=C(O)CNC(=O)CO[N+](=O)[O-]**

18
O=C(O)CNC(=O)CO[N+](=O)[O-]
O -247.3 -97.4 -54.7
C -247.8 22.4 -47.7
O -351.9 99.2 -83.9
C -134.0 107.4 4.6
N -16.4 29.5 30.7
C 61.1 -7.9 -74.5
O 48.2 35.2 -187.0
C 168.4 -110.7 -43.9
O 190.7 -131.5 95.7
N 265.4 -26.3 155.7
O 275.5 -39.8 274.1
O 307.7 59.6 83.2
H -420.9 39.7 -115.6
H -111.0 183.4 -69.7
H -166.9 157.8 95.3
H -15.0 -29.5 112.2
H 134.3 -207.9 -78.9
H 259.8 -83.0 -95.5

Angles: O1–C2–O3 124°, O1–C2–C4 125°, O3–C2–C4 111°, C2–C4–N5 112°, C4–N5–C6 118°, N5–C6–O7 124°, N5–C6–C8 116°, O7–C6–C8 120°, C6–C8–O9 114°, C8–O9–N10 113°, O9–N10–O11 112°, O9–N10–O12 117°, O11–N10–O12 130°

**C=CO[C@@H](/C=C\S)c1ccc(C)cc1**

28
C=CO[C@@H](/C=C\S)c1ccc(C)cc1
C -213.9 344.2 -33.1
C -193.8 279.1 81.5
O -121.3 166.2 102.6
C -56.2 109.9 -10.8
C 63.7 192.4 -47.5
C 101.0 224.0 -171.7
S 13.8 170.5 -314.8
C -14.5 -30.4 24.8
C -11.1 -128.4 -74.2
C 33.4 -256.6 -44.9
C 75.3 -290.3 83.8
C 126.2 -428.4 114.3
C 70.7 -191.8 182.3
C 26.8 -63.1 153.6
H -170.9 314.8 -127.5
H -276.8 431.8 -30.8
H -237.8 312.4 174.5
H -126.5 106.2 -94.7
H 125.7 224.1 35.5
H 191.0 280.9 -189.5
H 60.1 265.7 -396.4
H -43.8 -104.4 -174.6
H 34.7 -331.8 -122.8
H 70.8 -503.8 58.7
H 117.3 -450.9 220.5
H 231.3 -437.9 86.9
H 101.7 -216.3 283.1
H 22.8 11.6 231.6

Angles: C1–C2–O3 128°, C2–O3–C4 117°, O3–C4–C5 110°, O3–C4–C8 108°, C5–C4–C8 110°, C4–C5–C6 126°, C5–C6–S7 123°, C4–C8–C9 120°, C4–C8–C14 121°, C9–C8–C14 119°, C8–C9–C10 120°, C9–C10–C11 121°, C10–C11–C12 121°, C10–C11–C13 118°, C12–C11–C13 121°, C11–C13–C14 121°, C8–C14–C13 120°

C4 [C@@H]: H18, C5, C8 clockwise seen from O3
C5=C6 Z: C4 and S7 on the same side

**CC(=S)OCC(F)(F)F**

14
CC(=S)OCC(F)(F)F
C 88.4 -226.8 -42.6
C 71.8 -107.2 45.5
S 134.1 -89.6 194.6
O -3.3 -15.4 -17.3
C -29.2 105.6 51.5
C -109.2 192.2 -42.5
F -224.0 134.9 -78.3
F -41.6 220.9 -153.7
F -138.1 307.4 18.8
H 151.4 -300.4 5.6
H -9.5 -269.6 -64.0
H 132.3 -196.0 -137.4
H -86.7 87.6 142.1
H 63.5 156.4 77.3

Angles: C1–C2–S3 126°, C1–C2–O4 109°, S3–C2–O4 125°, C2–O4–C5 117°, O4–C5–C6 107°, C5–C6–F7 112°, C5–C6–F8 112°, C5–C6–F9 109°, F7–C6–F8 108°, F7–C6–F9 108°, F8–C6–F9 108°

**CP(C)[C@H]1[C@@H]2CCC[C@@H]21**

24
CP(C)[C@H]1[C@@H]2CCC[C@@H]21
C 160.6 -216.1 126.2
P 50.6 -80.4 183.0
C 178.5 41.2 234.1
C 5.1 -9.8 22.5
C -124.2 -56.6 -40.3
C -136.5 -43.1 -190.6
C -87.4 99.4 -221.1
C -122.0 181.2 -95.6
C -115.3 81.6 18.3
H 237.4 -179.9 57.6
H 101.1 -292.1 75.8
H 209.0 -262.5 212.1
H 131.0 137.2 254.0
H 254.6 54.6 157.0
H 226.6 7.5 325.8
H 87.3 13.5 -44.7
H -179.3 -134.5 10.7
H -80.3 -118.7 -245.4
H -241.7 -53.4 -218.3
H -132.8 140.4 -311.1
H 20.3 99.1 -237.0
H -55.1 266.3 -82.1
H -223.7 219.9 -102.6
H -163.9 104.7 112.0

Angles: C1–P2–C3 99°, C1–P2–C4 99°, C3–P2–C4 99°, P2–C4–C5 118°, P2–C4–C9 117°, C5–C4–C9 60°, C4–C5–C6 117°, C4–C5–C9 60°, C6–C5–C9 108°, C5–C6–C7 105°, C6–C7–C8 105°, C7–C8–C9 105°, C4–C9–C5 60°, C4–C9–C8 117°, C5–C9–C8 108°

**COCCOCOCF**

20
COCCOCOCF
C -110.5 4.6 228.8
O -131.3 116.2 144.4
C -12.2 180.1 104.2
C 41.0 127.8 -26.9
O 91.0 -3.9 -7.5
C 141.8 -60.7 -123.8
O 41.6 -86.4 -220.4
C -49.4 -181.8 -180.8
F 9.0 -307.1 -181.1
H -208.8 -31.5 257.5
H -55.6 33.8 318.8
H -55.4 -74.7 178.2
H 64.6 170.9 181.7
H -35.6 285.8 91.5
H 122.0 192.8 -62.4
H -38.8 127.4 -101.2
H 211.8 6.3 -173.7
H 190.5 -153.3 -94.1
H -85.5 -164.1 -79.5
H -129.7 -182.2 -253.8

Angles: C1–O2–C3 114°, O2–C3–C4 113°, C3–C4–O5 109°, C4–O5–C6 113°, O5–C6–O7 113°, C6–O7–C8 113°, O7–C8–F9 110°

**CN(C)CC(=O)/C=C(/O)c1ccc([N+](=O)[O-])cc1**

32
CN(C)CC(=O)/C=C(/O)c1ccc([N+](=O)[O-])cc1
C -173.2 187.3 266.7
N -196.4 250.5 137.7
C -256.5 381.4 156.0
C -71.7 261.9 64.6
C -14.4 128.5 18.2
O 106.3 112.4 17.6
C -113.5 29.3 -25.3
C -89.6 -96.3 -68.8
O -191.6 -183.1 -90.5
C 39.9 -160.6 -98.3
C 137.6 -95.4 -173.4
C 256.6 -159.6 -203.9
C 276.1 -288.6 -157.3
N 402.4 -356.8 -188.8
O 483.5 -296.9 -257.8
O 418.6 -469.5 -144.0
C 180.8 -356.2 -82.8
C 61.3 -291.6 -54.8
H -103.6 245.3 329.0
H -267.7 177.7 319.9
H -131.5 87.6 252.6
H -351.1 370.8 208.9
H -192.0 449.2 213.9
H -276.1 426.7 59.0
H -89.7 321.1 -25.7
H 7.3 312.2 122.2
H -216.7 59.5 -11.8
H -274.2 -140.8 -65.1
H 120.5 5.3 -208.0
H 333.4 -111.7 -262.6
H 200.6 -456.6 -49.0
H -15.5 -342.3 1.5

Angles: C1–N2–C3 110°, C1–N2–C4 110°, C3–N2–C4 110°, N2–C4–C5 114°, C4–C5–O6 119°, C4–C5–C7 115°, O6–C5–C7 125°, C5–C7–C8 127°, C7–C8–O9 121°, C7–C8–C10 129°, O9–C8–C10 110°, C8–C10–C11 121°, C8–C10–C18 119°, C11–C10–C18 120°, C10–C11–C12 120°, C11–C12–C13 119°, C12–C13–N14 119°, C12–C13–C17 123°, N14–C13–C17 119°, C13–N14–O15 118°, C13–N14–O16 118°, O15–N14–O16 125°, C13–C17–C18 118°, C10–C18–C17 120°

C7=C8 E: C5 and O9 on opposite sides

**C=C[C@@H](SC#N)N(C)C**

19
C=C[C@@H](SC#N)N(C)C
C -11.2 -29.1 -237.7
C 89.3 -5.4 -153.9
C 86.4 -39.5 -8.0
S 186.0 93.7 88.1
C 123.4 232.7 16.3
N 81.0 328.9 -33.5
N -41.3 -67.9 45.6
C -132.2 45.6 54.2
C -35.7 -139.8 171.6
H -103.8 -72.9 -203.6
H -1.5 -5.4 -342.5
H 182.0 37.4 -189.8
H 151.8 -124.8 10.7
H -105.0 112.6 136.7
H -130.8 102.6 -38.1
H -233.1 8.3 71.4
H -136.3 -170.6 199.3
H 5.0 -77.9 252.6
H 26.0 -228.9 160.6

Angles: C1–C2–C3 124°, C2–C3–S4 109°, C2–C3–N7 116°, S4–C3–N7 115°, C3–S4–C5 100°, S4–C5–N6 180°, C3–N7–C8 115°, C3–N7–C9 113°, C8–N7–C9 111°

C3 [C@@H]: H13, S4, N7 clockwise seen from C2

**COC[C@@H](CO)CCC(C)=O**

27
COC[C@@H](CO)CCC(C)=O
C 232.6 101.4 -20.4
O 131.9 4.2 -1.4
C 82.9 -44.3 -126.2
C -36.1 -135.9 -103.7
C -0.6 -253.3 -12.6
O 26.0 -218.1 122.0
C -165.6 -63.1 -65.0
C -161.0 25.9 58.7
C -93.5 159.4 37.1
C -45.0 229.5 161.2
O -82.7 209.9 -72.8
H 268.0 131.7 77.8
H 192.2 188.1 -73.2
H 316.2 60.2 -77.6
H 163.5 -99.2 -176.4
H 54.3 40.8 -188.8
H -55.3 -181.2 -201.7
H 85.2 -306.2 -55.8
H -84.2 -323.3 -9.5
H 90.1 -146.3 118.4
H -197.1 -1.6 -149.4
H -242.6 -139.0 -50.2
H -115.3 -25.2 143.2
H -263.5 50.3 89.2
H 32.5 169.0 208.2
H -126.7 238.8 232.9
H -6.0 327.7 136.2

Angles: C1–O2–C3 111°, O2–C3–C4 110°, C3–C4–C5 112°, C3–C4–C7 114°, C5–C4–C7 114°, C4–C5–O6 115°, C4–C7–C8 117°, C7–C8–C9 114°, C8–C9–C10 116°, C8–C9–O11 122°, C10–C9–O11 122°

C4 [C@@H]: H17, C5, C7 clockwise seen from C3